Calculated heats of reaction (isolated molecules, 298.15 K, ±0.6 kcal/mol)

reaction: heat of reaction (kcal/mol)
CC(=O)CC(=O)CF + hydrogen ([H][H]) ⇌ CC(O)CC(=O)CF: -15.1
CC(=O)CC(=O)CF + water (O) ⇌ CC(=O)CC(O)(O)CF: -9.1
C=CCC1CCN1 + hydrogen chloride (Cl) ⇌ ClCCCC1CCN1: -14.9
C=CCC1CCN1 + bromine (BrBr) ⇌ BrCC(Br)CC1CCN1: -28.8
CCC(C)OS(C)(=O)=O + water (O) ⇌ CCC(C)O + CS(=O)(=O)O: 5.5
CCC(C)OS(C)(=O)=O + methane (C) ⇌ ethane (CC) + CCCOS(C)(=O)=O: 7.1
CC(C#N)=CF + hydrogen bromide (Br) ⇌ CC(Br)(C#N)CF: -10.4
CC(C#N)=CF + hydrogen bromide (Br) ⇌ CC(C#N)C(F)Br: -12.6
O=Cc1cc2ccc(C(F)(F)F)cc2o1 + methylamine (CN) ⇌ CN=Cc1cc2ccc(C(F)(F)F)cc2o1 + water (O): -6.3
O=Cc1cc2ccc(C(F)(F)F)cc2o1 + chlorine (ClCl) ⇌ O=Cc1cc2cc(Cl)c(C(F)(F)F)cc2o1 + hydrogen chloride (Cl): -24.9
OOC1CCCC1c1ccccc1 + chlorine (ClCl) ⇌ OOC1CCCC1c1ccc(Cl)cc1 + hydrogen chloride (Cl): -29.1
OOC1CCCC1c1ccccc1 + hydrogen ([H][H]) ⇌ OC1CCCC1c1ccccc1 + water (O): -75.4
NC(=O)CC=CCCc1ccccc1 + chlorine (ClCl) ⇌ NC(=O)CC=CCCc1ccc(Cl)cc1 + hydrogen chloride (Cl): -29.2
NC(=O)CC=CCCc1ccccc1 + methane (C) ⇌ CC=CCC(N)=O + ethylbenzene (CCc1ccccc1): 5.6
CCC1CNC(SC)OC1 + chlorine (ClCl) ⇌ CSC1NCC(CCCl)CO1 + hydrogen chloride (Cl): -27.4
CCC1CNC(SC)OC1 + hydrogen peroxide (OO) ⇌ CCC1CNC(S(C)=O)OC1 + water (O): -51.2